Conformers of Cc1ccc(CC(=O)/C=C(/N)O)cc1 (calculated, isolated molecules, atoms numbered as in the SMILES, hydrogens last, ±0.004 eV):

conformer,shape,ΔE (eV)
1,C4-C5-C6-C7 -115°; C5-C6-C7-O8 -90°; C6-C7-C9-C10 -177°; C9-C10-N11-H23 -15°; C9-C10-O12-H25 0°; hydrogen bond O12-H···O8 1.52 Å,0.000
2,C4-C5-C6-C7 -116°; C5-C6-C7-O8 -84°; C6-C7-C9-C10 -177°; C9-C10-N11-H23 -14°; C9-C10-O12-H25 0°; hydrogen bond O12-H···O8 1.51 Å,0.000
3,C4-C5-C6-C7 64°; C5-C6-C7-O8 -89°; C6-C7-C9-C10 -178°; C9-C10-N11-H23 13°; C9-C10-O12-H25 1°; hydrogen bond O12-H···O8 1.51 Å,0.002
4,C4-C5-C6-C7 -113°; C5-C6-C7-O8 -128°; C6-C7-C9-C10 180°; C9-C10-N11-H23 -167°; C9-C10-O12-H25 0°; hydrogen bond O12-H···O8 1.53 Å,0.006